**Conformers (computed, isolated molecules, atoms numbered as in the SMILES, hydrogens last, ±0.1 kcal/mol)**

CC(C)c1cn([Si](C)(C)C)nn1:

conformer	shape	energy above the lowest (kcal/mol)
1	C1-C2-C4-C5 -114°; C5-N6-Si7-C8 8°	0.00
2	C1-C2-C4-C5 116°; C5-N6-Si7-C8 -121°	0.15

CO[C@]12NCC[C@H]1CSC[C@H]2C(C)C:

conformer	shape	energy above the lowest (kcal/mol)
1	C1-O2-C3-N4 -176°; C10-C11-C12-C13 39°; O2 on C3 equatorial; N4 on C3 axial; C6 on C7 equatorial; C12 on C11 equatorial	0.00
2	C1-O2-C3-N4 165°; C10-C11-C12-C13 -86°; O2 on C3 equatorial; N4 on C3 axial; C6 on C7 equatorial; C12 on C11 equatorial	0.42
3	C1-O2-C3-N4 -18°; C10-C11-C12-C13 -69°; O2 on C3 equatorial; N4 on C3 axial; C6 on C7 equatorial; C12 on C11 equatorial	3.16
4	C1-O2-C3-N4 43°; C10-C11-C12-C13 166°	3.96
5	C1-O2-C3-N4 -50°; C10-C11-C12-C13 -35°	4.52

CO[C@]12NCC[C@H]1CSC[C@@H]2C(C)C:

conformer	shape	energy above the lowest (kcal/mol)
1	C1-O2-C3-N4 51°; C10-C11-C12-C13 -46°	0.00
2	C1-O2-C3-N4 164°; C10-C11-C12-C13 179°	1.89
3	C1-O2-C3-N4 -24°; C10-C11-C12-C13 84°; O2 on C3 axial; N4 on C3 equatorial; C6 on C7 axial; C12 on C11 equatorial	2.48
4	C1-O2-C3-N4 71°; C10-C11-C12-C13 74°; O2 on C3 axial; N4 on C3 equatorial; C6 on C7 axial; C12 on C11 equatorial	3.31

CO[C@]12NCC[C@@H]1CSC[C@H]2C(C)C:

conformer	shape	energy above the lowest (kcal/mol)
1	C1-O2-C3-N4 -63°; C10-C11-C12-C13 -153°; O2 on C3 axial; N4 on C3 equatorial; C6 on C7 equatorial; C12 on C11 axial	0.00
2	C1-O2-C3-N4 -62°; C10-C11-C12-C13 -42°; O2 on C3 axial; N4 on C3 equatorial; C6 on C7 equatorial; C12 on C11 axial	1.84
3	C1-O2-C3-N4 -64°; C10-C11-C12-C13 84°; O2 on C3 axial; N4 on C3 equatorial; C6 on C7 equatorial; C12 on C11 axial	2.52
4	C1-O2-C3-N4 -56°; C10-C11-C12-C13 54°	4.43
5	C1-O2-C3-N4 48°; C10-C11-C12-C13 -89°; O2 on C3 axial; N4 on C3 equatorial; C6 on C7 equatorial; C12 on C11 axial	5.18